Geometry (calculated, gas phase, Å, at the energy minimum):

CC(C)c1ccccc1C#N, C10H11N:

Rotational constants (GHz): 1.343, 1.087, 0.689

22
C10H11N
C -1.828 0.994 -1.128
C -0.333 0.681 -1.139
C 0.039 -0.159 -2.360
C 0.087 -0.006 0.139
C -0.453 -1.243 0.494
C -0.079 -1.889 1.664
C 0.854 -1.309 2.520
C 1.407 -0.083 2.194
C 1.024 0.563 1.012
C 1.619 1.835 0.710
N 2.104 2.861 0.478
H -2.419 0.078 -1.095
H -2.105 1.539 -2.030
H -2.098 1.601 -0.264
H 0.208 1.626 -1.204
H -0.225 0.371 -3.275
H -0.495 -1.110 -2.356
H 1.107 -0.371 -2.382
H -1.179 -1.709 -0.159
H -0.515 -2.847 1.911
H 1.148 -1.810 3.430
H 2.132 0.388 2.841

O=C(O)OC[C@]1(O)CNCSC1, C6H11NO4S:

Rotational constants (GHz): 1.698, 0.416, 0.406

23
C6H11NO4S
O 0.038 -3.875 0.649
C -0.433 -3.166 -0.198
O -1.196 -3.580 -1.217
O -0.296 -1.849 -0.290
C 0.498 -1.264 0.755
C 0.556 0.232 0.511
O 1.341 0.715 1.578
C -0.842 0.850 0.571
N -0.725 2.302 0.497
C -0.315 2.741 -0.825
S 1.410 2.305 -1.120
C 1.219 0.529 -0.838
H -1.271 -4.535 -1.118
H 0.043 -1.471 1.722
H 1.499 -1.690 0.740
H 1.258 1.677 1.552
H -1.457 0.435 -0.237
H -1.292 0.586 1.528
H -1.601 2.737 0.751
H -0.926 2.302 -1.624
H -0.373 3.825 -0.889
H 0.641 0.086 -1.649
H 2.224 0.109 -0.848

C[S@](=O)C(=O)C(=O)c1ccc([N+](=O)[O-])cc1, C9H7NO5S:

Rotational constants (GHz): 1.282, 0.214, 0.206

23
C9H7NO5S
C 0.253 4.423 -0.211
S 1.139 2.985 -0.846
O 0.281 2.322 -1.853
C 0.872 2.010 0.708
O 1.603 2.071 1.653
C -0.406 1.156 0.659
O -1.440 1.738 0.897
C -0.304 -0.291 0.374
C 0.934 -0.886 0.135
C 1.009 -2.243 -0.145
C -0.169 -2.970 -0.176
N -0.097 -4.411 -0.471
O 1.005 -4.885 -0.700
O -1.145 -5.039 -0.467
C -1.415 -2.402 0.056
C -1.476 -1.047 0.333
H 0.766 4.778 0.681
H -0.771 4.129 0.003
H 0.289 5.175 -0.995
H 1.843 -0.301 0.169
H 1.949 -2.734 -0.336
H -2.298 -3.019 0.016
H -2.422 -0.558 0.515

CCc1cnccc1C1CC1, C10H13N:

Rotational constants (GHz): 1.389, 1.057, 0.662

24
C10H13N
C -2.008 0.693 1.697
C -2.016 -0.273 0.513
C -0.683 -0.943 0.315
C -0.499 -2.241 0.791
N 0.635 -2.937 0.721
C 1.667 -2.320 0.139
C 1.601 -1.035 -0.374
C 0.410 -0.311 -0.294
C 0.309 1.067 -0.833
C 1.110 1.468 -2.048
C 1.480 2.014 -0.707
H -1.269 1.481 1.556
H -2.983 1.159 1.830
H -1.753 0.164 2.615
H -2.316 0.252 -0.394
H -2.768 -1.045 0.683
H -1.336 -2.748 1.260
H 2.589 -2.883 0.080
H 2.481 -0.607 -0.834
H -0.663 1.526 -0.751
H 1.748 0.714 -2.484
H 0.636 2.130 -2.756
H 1.261 3.049 -0.497
H 2.367 1.626 -0.228